# Electron affinities of radicals (calculated, gas phase, 298.15 K, machine-learned potential, ±2 kJ/mol)

radical: anion, electron affinity (kJ/mol)
- C#Cc1ccnc(C([NH])=O)n1: C#Cc1ccnc(C([NH-])=O)n1, 286.7
- [C]#Cc1ccnc(C(N)=O)n1: [C-]#Cc1ccnc(C(N)=O)n1, 389.9